Conformers, computed (isolated molecules, atoms numbered as in the SMILES, hydrogens last, ±0.1 kcal/mol)

C#CC/C=C/[C@@H](O)[C@@H]1CO1

| conformer | shape | energy above the lowest (kcal/mol) |
| --- | --- | --- |
| 1 | C2-C3-C4-C5 2°; C4-C5-C6-O7 -2°; C5-C6-O7-H17 165°; C5-C6-C8-C9 -90°; hydrogen bond O7-H···O10 2.19 Å | 0.00 |
| 2 | C2-C3-C4-C5 -3°; C4-C5-C6-O7 124°; C5-C6-O7-H17 162°; C5-C6-C8-C9 -86°; hydrogen bond O7-H···O10 2.17 Å | 0.34 |
| 3 | C2-C3-C4-C5 124°; C4-C5-C6-O7 128°; C5-C6-O7-H17 163°; C5-C6-C8-C9 -86°; hydrogen bond O7-H···O10 2.18 Å | 1.03 |
| 4 | C2-C3-C4-C5 -120°; C4-C5-C6-O7 1°; C5-C6-O7-H17 167°; C5-C6-C8-C9 -90°; hydrogen bond O7-H···O10 2.21 Å | 1.15 |
| 5 | C2-C3-C4-C5 123°; C4-C5-C6-O7 -125°; C5-C6-O7-H17 171°; C5-C6-C8-C9 -89°; hydrogen bond O7-H···O10 2.21 Å | 1.98 |

C#CC/C=C/[C@@H](O)[C@H]1CO1

| conformer | shape | energy above the lowest (kcal/mol) |
| --- | --- | --- |
| 1 | C2-C3-C4-C5 1°; C4-C5-C6-O7 -2°; C5-C6-O7-H17 176°; C5-C6-C8-C9 101° | 0.00 |
| 2 | C2-C3-C4-C5 -1°; C4-C5-C6-O7 117°; C5-C6-O7-H17 75°; C5-C6-C8-C9 -153°; hydrogen bond O7-H···O10 2.23 Å | 0.36 |
| 3 | C2-C3-C4-C5 -122°; C4-C5-C6-O7 122°; C5-C6-O7-H17 79°; C5-C6-C8-C9 -154°; hydrogen bond O7-H···O10 2.20 Å | 0.78 |
| 4 | C2-C3-C4-C5 122°; C4-C5-C6-O7 0°; C5-C6-O7-H17 78°; C5-C6-C8-C9 -157°; hydrogen bond O7-H···O10 2.20 Å | 0.88 |
| 5 | C2-C3-C4-C5 124°; C4-C5-C6-O7 118°; C5-C6-O7-H17 77°; C5-C6-C8-C9 -153°; hydrogen bond O7-H···O10 2.21 Å | 1.02 |

C#CC/C=C\[C@@H](O)[C@@H]1CO1

| conformer | shape | energy above the lowest (kcal/mol) |
| --- | --- | --- |
| 1 | C2-C3-C4-C5 102°; C4-C5-C6-O7 154°; C5-C6-O7-H17 165°; C5-C6-C8-C9 -88°; hydrogen bond O7-H···O10 2.22 Å | 0.00 |
| 2 | C2-C3-C4-C5 -132°; C4-C5-C6-O7 143°; C5-C6-O7-H17 165°; C5-C6-C8-C9 -87°; hydrogen bond O7-H···O10 2.21 Å | 0.44 |
| 3 | C2-C3-C4-C5 -107°; C4-C5-C6-O7 -23°; C5-C6-O7-H17 162°; C5-C6-C8-C9 -89°; hydrogen bond O7-H···O10 2.14 Å | 0.95 |
| 4 | C2-C3-C4-C5 139°; C4-C5-C6-O7 -2°; C5-C6-O7-H17 165°; C5-C6-C8-C9 -91°; hydrogen bond O7-H···O10 2.17 Å | 1.52 |
| 5 | C2-C3-C4-C5 110°; C4-C5-C6-O7 141°; C5-C6-O7-H17 67°; C5-C6-C8-C9 24° | 1.80 |

C#CC/C=C\[C@@H](O)C=C

| conformer | shape | energy above the lowest (kcal/mol) |
| --- | --- | --- |
| 1 | C2-C3-C4-C5 -122°; C4-C5-C6-O7 123°; C5-C6-O7-H16 -53°; C5-C6-C8-C9 -117° | 0.00 |
| 2 | C2-C3-C4-C5 -134°; C4-C5-C6-O7 158°; C5-C6-O7-H16 175°; C5-C6-C8-C9 124° | 0.08 |
| 3 | C2-C3-C4-C5 115°; C4-C5-C6-O7 132°; C5-C6-O7-H16 171°; C5-C6-C8-C9 123° | 0.38 |
| 4 | C2-C3-C4-C5 -124°; C4-C5-C6-O7 127°; C5-C6-O7-H16 -57°; C5-C6-C8-C9 22° | 0.39 |
| 5 | C2-C3-C4-C5 129°; C4-C5-C6-O7 63°; C5-C6-O7-H16 52°; C5-C6-C8-C9 -129° | 0.72 |

19
C#CC/C=C\[C@@H](O)C=C conformer 1, 0.00 kcal/mol
C 0.981 3.013 -2.790
C 1.207 2.141 -1.990
C 1.455 1.062 -1.032
C 0.612 -0.147 -1.337
C -0.259 -0.743 -0.521
C -0.631 -0.331 0.875
O -2.034 -0.116 0.961
C -0.248 -1.399 1.855
C -1.111 -2.075 2.610
H 0.785 3.784 -3.492
H 1.276 1.430 -0.023
H 2.511 0.787 -1.082
H 0.746 -0.556 -2.331
H -0.795 -1.617 -0.876
H -0.103 0.587 1.152
H -2.273 0.495 0.261
H 0.814 -1.608 1.908
H -0.765 -2.838 3.291
H -2.169 -1.870 2.562

19
C#CC/C=C\[C@@H](O)C=C conformer 2, 0.08 kcal/mol
C 3.317 -2.018 1.308
C 2.513 -1.183 0.978
C 1.522 -0.176 0.599
C 0.289 -0.248 1.458
C -0.966 -0.224 1.013
C -1.390 -0.125 -0.424
O -2.715 -0.649 -0.477
C -1.364 1.294 -0.913
C -0.674 1.685 -1.983
H 4.026 -2.753 1.595
H 1.270 -0.293 -0.454
H 1.974 0.815 0.698
H 0.464 -0.311 2.525
H -1.786 -0.255 1.720
H -0.727 -0.725 -1.056
H -3.039 -0.530 -1.373
H -1.955 2.002 -0.343
H -0.086 0.978 -2.556
H -0.673 2.713 -2.314

19
C#CC/C=C\[C@@H](O)C=C conformer 3, 0.38 kcal/mol
C -0.554 -3.589 0.402
C -0.258 -2.691 -0.345
C 0.072 -1.587 -1.249
C -1.007 -0.538 -1.258
C -0.897 0.723 -0.840
C 0.309 1.374 -0.239
O 0.483 2.610 -0.935
C 0.107 1.620 1.227
C 0.924 1.148 2.167
H -0.812 -4.379 1.061
H 1.034 -1.166 -0.961
H 0.191 -1.988 -2.258
H -1.965 -0.870 -1.637
H -1.763 1.372 -0.908
H 1.195 0.747 -0.368
H 1.159 3.108 -0.470
H -0.754 2.223 1.491
H 1.783 0.542 1.907
H 0.751 1.340 3.215

19
C#CC/C=C\[C@@H](O)C=C conformer 4, 0.39 kcal/mol
C -0.816 -0.776 3.955
C -0.240 -0.368 2.978
C 0.425 0.143 1.779
C -0.558 0.777 0.832
C -0.757 0.453 -0.447
C -0.089 -0.641 -1.221
O -1.072 -1.482 -1.828
C 0.770 -0.138 -2.344
C 1.281 1.088 -2.425
H -1.315 -1.140 4.818
H 0.979 -0.662 1.301
H 1.162 0.891 2.083
H -1.150 1.578 1.257
H -1.492 1.010 -1.017
H 0.538 -1.249 -0.561
H -1.640 -1.815 -1.129
H 0.977 -0.875 -3.111
H 1.079 1.835 -1.669
H 1.916 1.371 -3.251

C#CC/C=C\[C@@H](O)NC(C)=O

| conformer | shape | energy above the lowest (kcal/mol) |
| --- | --- | --- |
| 1 | C2-C3-C4-C5 99°; C4-C5-C6-O7 179°; C5-C6-O7-H18 -178°; C5-C6-N8-C9 179°; C6-N8-C9-C10 -179°; hydrogen bond O7-H···O11 2.15 Å | 0.00 |
| 2 | C2-C3-C4-C5 99°; C4-C5-C6-O7 178°; C5-C6-O7-H18 -178°; C5-C6-N8-C9 179°; C6-N8-C9-C10 -177°; hydrogen bond O7-H···O11 2.15 Å | 0.05 |
| 3 | C2-C3-C4-C5 -126°; C4-C5-C6-O7 165°; C5-C6-O7-H18 -175°; C5-C6-N8-C9 -180°; C6-N8-C9-C10 176°; hydrogen bond O7-H···O11 2.18 Å | 1.24 |
| 4 | C2-C3-C4-C5 64°; C4-C5-C6-O7 134°; C5-C6-O7-H18 70°; C5-C6-N8-C9 -71°; C6-N8-C9-C10 173°; hydrogen bond O7-H···O11 1.98 Å | 2.59 |